Calculated vibrations (gas phase, harmonic):

CP(C)[C@H](C#N)c1nsc(F)n1, C6H7FN3PS

Frequencies (harmonic, cm-1): 32, 62, 74, 110, 136, 182, 212, 222, 234, 253, 291, 321, 334, 406, 439, 493, 588, 595, 669, 697, 712, 731, 767, 792, 839, 844, 896, 915, 977, 981, 1038, 1165, 1266, 1290, 1323, 1338, 1367, 1462, 1471, 1477, 1484, 1503, 1582, 2283, 3030, 3035, 3087, 3122, 3122, 3129, 3146
Zero-point energy: 338 kJ/mol
Entropy at 298.15 K (vibrations below 60 cm^-1 counted as 60): 470.8 J/(mol K)
Rotational constants (GHz): 1.322, 0.423, 0.418

CP(C)C(C)(C)c1cccc2c([N+](=O)[O-])cc(NO)nc12, C14H18N3O3P

Frequencies (harmonic, cm-1): 33, 43, 53, 69, 95, 103, 131, 158, 176, 188, 203, 212, 223, 229, 240, 254, 278, 286, 290, 319, 328, 346, 362, 376, 398, 413, 421, 481, 495, 511, 523, 553, 572, 590, 605, 666, 694, 706, 713, 725, 756, 775, 777, 787, 823, 830, 850, 869, 890, 904, 910, 932, 947, 960, 963, 994, 1013, 1030, 1063, 1082, 1109, 1161, 1168, 1181, 1206, 1236, 1275, 1291, 1314, 1327, 1332, 1363, 1390, 1396, 1410, 1416, 1422, 1458, 1463, 1467, 1476, 1478, 1492, 1498, 1515, 1518, 1524, 1528, 1551, 1592, 1618, 1644, 1676, 3025, 3025, 3030, 3031, 3090, 3097, 3110, 3116, 3124, 3127, 3131, 3149, 3195, 3221, 3225, 3237, 3500, 3555
Zero-point energy: 812 kJ/mol
Entropy at 298.15 K (vibrations below 60 cm^-1 counted as 60): 611.9 J/(mol K)
Rotational constants (GHz): 0.472, 0.218, 0.170

CP(C)C(C)(C)c1csnn1, C7H13N2PS

Frequencies (harmonic, cm-1): 22, 64, 95, 189, 202, 212, 220, 230, 242, 248, 294, 303, 308, 333, 354, 462, 498, 542, 582, 678, 697, 728, 733, 786, 804, 828, 873, 897, 908, 931, 968, 969, 985, 1031, 1100, 1166, 1181, 1230, 1275, 1316, 1331, 1333, 1400, 1419, 1463, 1465, 1475, 1480, 1490, 1494, 1500, 1511, 1526, 3025, 3030, 3034, 3036, 3104, 3106, 3113, 3117, 3120, 3125, 3135, 3142, 3265
Zero-point energy: 507 kJ/mol
Entropy at 298.15 K (vibrations below 60 cm^-1 counted as 60): 464.0 J/(mol K)
Rotational constants (GHz): 1.313, 0.609, 0.592

CP(C)[C@](C)(/C=N/O)c1nnsn1, C6H11N4OPS

Frequencies (harmonic, cm-1): 42, 53, 75, 93, 134, 168, 199, 220, 229, 234, 253, 268, 270, 305, 325, 350, 377, 395, 407, 512, 556, 624, 674, 696, 725, 741, 791, 829, 836, 876, 877, 906, 944, 969, 972, 982, 1008, 1113, 1130, 1185, 1236, 1288, 1319, 1333, 1335, 1416, 1438, 1461, 1465, 1467, 1477, 1482, 1493, 1504, 1689, 3028, 3031, 3055, 3113, 3118, 3130, 3132, 3134, 3143, 3157, 3842
Zero-point energy: 470 kJ/mol
Entropy at 298.15 K (vibrations below 60 cm^-1 counted as 60): 502.8 J/(mol K)
Rotational constants (GHz): 0.829, 0.488, 0.407

CP(C)[C@](C)(/C=N\O)c1nnsn1, C6H11N4OPS

Frequencies (harmonic, cm-1): 22, 65, 91, 104, 126, 166, 192, 198, 224, 231, 252, 255, 270, 287, 307, 356, 392, 444, 472, 556, 602, 618, 688, 701, 730, 745, 824, 828, 854, 872, 877, 880, 908, 927, 968, 970, 1004, 1091, 1128, 1200, 1210, 1323, 1329, 1338, 1350, 1380, 1410, 1459, 1464, 1472, 1476, 1479, 1494, 1514, 1694, 3034, 3038, 3053, 3119, 3124, 3134, 3135, 3139, 3145, 3163, 3839
Zero-point energy: 471 kJ/mol
Entropy at 298.15 K (vibrations below 60 cm^-1 counted as 60): 498.8 J/(mol K)
Rotational constants (GHz): 0.786, 0.618, 0.467

CP(C)[C@H]([C@@H]1CC[C@@H](Br)CC1)[C@H](C(N)=O)C(=O)c1cnon1, C14H21BrN3O3P

Frequencies (harmonic, cm-1): 21, 30, 44, 58, 74, 83, 98, 109, 117, 127, 146, 156, 177, 182, 197, 220, 225, 232, 242, 251, 265, 284, 293, 307, 339, 369, 422, 449, 455, 462, 488, 521, 567, 584, 616, 642, 643, 662, 697, 724, 729, 736, 802, 808, 824, 836, 854, 864, 886, 903, 908, 914, 922, 932, 943, 965, 976, 989, 1002, 1026, 1036, 1042, 1076, 1080, 1083, 1116, 1122, 1131, 1167, 1193, 1206, 1224, 1235, 1260, 1287, 1301, 1320, 1323, 1331, 1336, 1341, 1349, 1356, 1370, 1380, 1389, 1392, 1411, 1456, 1463, 1464, 1476, 1487, 1488, 1492, 1497, 1500, 1508, 1582, 1627, 1734, 1761, 2981, 3021, 3026, 3032, 3033, 3035, 3036, 3039, 3080, 3082, 3084, 3098, 3106, 3120, 3121, 3124, 3138, 3143, 3284, 3564, 3703
Zero-point energy: 913 kJ/mol
Entropy at 298.15 K (vibrations below 60 cm^-1 counted as 60): 668.2 J/(mol K)
Rotational constants (GHz): 0.275, 0.132, 0.102